## Bond lengths and angles, calculated (gas phase, atoms numbered as in the SMILES, hydrogens last)

### C[C@H](O)[C@H](O)CCC(=O)O

bond: length (Å)
C1-C2: 1.515
C2-O3: 1.415
C2-C4: 1.530
C4-O5: 1.426
C4-C6: 1.521
C6-C7: 1.524
C7-C8: 1.500
C8=O9: 1.209
C8-O10: 1.343

angle: value (degrees)
C1-C2-O3: 106.8
C1-C2-C4: 111.7
O3-C2-C4: 110.1
C2-C4-O5: 111.1
C2-C4-C6: 114.7
O5-C4-C6: 105.9
C4-C6-C7: 114.5
C6-C7-C8: 114.6
C7-C8-O9: 126.6
C7-C8-O10: 111.7
O9-C8-O10: 121.6

### C[C@H](O)[C@@H](O)CCO

bond: length (Å)
C1-C2: 1.513
C2-O3: 1.422
C2-C4: 1.535
C4-O5: 1.416
C4-C6: 1.531
C6-C7: 1.517
C7-O8: 1.433

angle: value (degrees)
C1-C2-O3: 106.9
C1-C2-C4: 111.4
O3-C2-C4: 110.0
C2-C4-O5: 109.3
C2-C4-C6: 115.4
O5-C4-C6: 110.4
C4-C6-C7: 116.4
C6-C7-O8: 113.7